# Computed bond dissociation enthalpies of CC(C1([N+](=O)[O-])CC(C)(B(O)O)C1)C1(C(F)(F)F)CO1 (gas phase, 298.15 K, some bonds left out, from a machine-learned potential, ±3 kJ/mol)

| bond | radicals formed | bond dissociation enthalpy (kJ/mol) |
| --- | --- | --- |
| C-C | C[CH]C1(C(F)(F)F)CO1 + CC1(B(O)O)C[C]([N+](=O)[O-])C1 | 345 |
| C-C | CC(C1([N+](=O)[O-])C[C](B(O)O)C1)C1(C(F)(F)F)CO1 + [CH3] | 353 |
| C-C | [CH3] + CC1(B(O)O)CC([CH]C2(C(F)(F)F)CO2)([N+](=O)[O-])C1 | 361 |
| C-C | C[CH]C1([N+](=O)[O-])CC(C)(B(O)O)C1 + FC(F)(F)[C]1CO1 | 390 |
| C-H | C[C](C1([N+](=O)[O-])CC(C)(B(O)O)C1)C1(C(F)(F)F)CO1 + [H] | 396 |
| C-H | CC(C1([N+](=O)[O-])[CH]C(C)(B(O)O)C1)C1(C(F)(F)F)CO1 + [H] | 410 |
| C-C | CC([C]1CO1)C1([N+](=O)[O-])CC(C)(B(O)O)C1 + F[C](F)F | 418 |
| C-B | C[C]1CC(C(C)C2(C(F)(F)F)CO2)([N+](=O)[O-])C1 + O[B]O | 420 |
| C-H | [CH2]C1(B(O)O)CC(C(C)C2(C(F)(F)F)CO2)([N+](=O)[O-])C1 + [H] | 422 |
| C-H | [CH2]C(C1([N+](=O)[O-])CC(C)(B(O)O)C1)C1(C(F)(F)F)CO1 + [H] | 426 |
| C-H | CC(C1([N+](=O)[O-])CC(C)(B(O)O)C1)C1(C(F)(F)F)[CH]O1 + [H] | 435 |
| O-H | CC(C1([N+](=O)[O-])CC(C)(B([O])O)C1)C1(C(F)(F)F)CO1 + [H] | 477 |
| C-F | CC(C1([C](F)F)CO1)C1([N+](=O)[O-])CC(C)(B(O)O)C1 + [F] | 531 |
| B-O | CC(C1([N+](=O)[O-])CC(C)([B]O)C1)C1(C(F)(F)F)CO1 + [OH] | 621 |